Geometry (calculated, gas phase, Å, at the energy minimum)

OB(O)[C@H]1CC[C@@H]2C[C@H](Br)C[C@H]2N1, C8H15BBrNO2:

28
OB(O)[C@H]1CC[C@@H]2C[C@H](Br)C[C@H]2N1 C8H15BBrNO2
H 0.4163 3.3063 -1.9185
H -1.2179 3.1820 -0.1991
H -2.0648 1.8999 -1.0577
C -1.2976 0.3935 1.1323
H 1.0233 0.7387 -2.8517
H -0.2217 -3.9538 1.8830
C 0.1686 -1.6403 0.6466
H 1.7682 1.4559 -1.4169
C -0.1262 2.3680 -1.9211
C -0.4389 1.1501 0.1399
H -1.6687 1.0466 1.9242
C -0.4564 -0.7382 1.7255
B 1.1466 -2.6778 1.3499
H 1.3232 -1.4186 -1.0240
H -0.7474 -0.2472 -1.4352
H 0.4240 1.5696 0.6703
C 0.8199 1.1536 -1.8674
O 2.4760 -2.4166 1.3884
Br -1.1191 2.4264 -3.6083
C -1.0847 2.2344 -0.7174
H 2.6375 -1.5794 0.9384
H -1.0603 -1.3523 2.3959
N 0.9461 -0.8162 -0.3010
O 0.7208 -3.8138 1.9685
H -0.6604 -2.1513 0.1283
H -2.1683 -0.0209 0.6145
C 0.1146 0.2043 -0.9142
H 0.3470 -0.3029 2.3267

Rotational constants (GHz): 1.608, 0.223, 0.211

OB(O)[C@H]1CC[C@H]2CC[C@]21S[C@H]1CCSC1, C11H19BO2S2:

35
OB(O)[C@H]1CC[C@H]2CC[C@]21S[C@H]1CCSC1 C11H19BO2S2
C 2.1444 -2.1845 -0.1796
C -2.0825 1.7490 -0.6902
O -1.0798 -1.2374 3.5851
C -0.8738 1.0941 -1.3472
C 1.3698 -0.3084 2.1672
S -0.8663 -0.7151 -1.2088
H -2.0041 1.7899 0.3935
C 0.6765 -2.5029 0.1849
H -1.7700 1.0818 -3.2963
H -0.0121 1.2356 -3.3389
C 0.0035 -0.3445 1.4696
H -0.1051 3.5467 -2.6387
H 0.0464 1.4567 -0.8822
H 0.5311 -2.9279 1.1778
H 1.6220 -1.2987 2.5525
H -1.5250 3.4408 -3.6886
H 2.0439 -0.1603 -1.1213
H -2.3051 -1.2531 0.6688
H 1.3862 0.3763 3.0128
H 0.1471 -3.1216 -0.5378
C 0.3304 -0.9890 0.1148
H 2.2481 1.1694 0.8683
H 2.4435 -2.5723 -1.1502
H 2.8811 -2.4902 0.5625
H 3.3772 -0.1234 1.2722
H -2.9904 1.2093 -0.9564
C -0.9103 1.5416 -2.8048
O -2.3420 -1.4145 1.6203
C -1.0662 3.0567 -2.7815
H -0.2812 0.6985 1.2760
S -2.1420 3.4443 -1.3525
C 2.3333 0.0943 1.0445
C 1.8372 -0.6687 -0.1812
B -1.1921 -1.0297 2.2431
H -1.8735 -1.6431 3.9423

Rotational constants (GHz): 0.638, 0.291, 0.253

OB(O)[C@H]1CC[C@H]2CCCC[C@H]2[C@@]1(O)Cl, C10H18BClO3:

33
OB(O)[C@H]1CC[C@H]2CCCC[C@H]2[C@@]1(O)Cl C10H18BClO3
C -2.1714 1.6917 0.8565
O 3.4681 -0.7189 -2.2852
H 0.5657 1.5366 1.3993
C -0.9762 -0.4654 0.0484
O 1.6247 -0.4720 -3.7050
H 2.2425 0.2419 0.2762
H 2.8634 -1.3811 0.1097
C -1.4398 1.5747 2.1886
Cl 0.3359 1.6115 -1.2974
C -2.2823 0.3386 0.1519
C -0.0790 0.9091 2.0156
H 0.8495 -2.3195 1.1781
H 3.9233 -0.5722 -3.1177
C -0.0984 -0.1685 -1.1780
B 2.1170 -0.6800 -2.4561
H -3.1779 2.0825 1.0163
O -0.7880 -0.4973 -2.3567
H 0.4105 0.8016 2.9861
H -0.9030 -1.0302 2.0775
H -1.6183 -0.0124 -2.3678
H -2.7466 0.4728 -0.8302
H 0.8822 -2.0078 -1.2596
H 1.6126 -1.1612 2.2548
H -1.6506 2.4050 0.2212
C 1.0732 -1.2562 1.3100
C 1.9432 -0.8004 0.1479
H -1.2590 -1.5052 -0.1547
H 0.6627 -0.4333 -3.6879
C 1.2045 -0.9585 -1.1808
C -0.2387 -0.4803 1.3999
H -2.0397 0.9752 2.8813
H -1.3282 2.5615 2.6396
H -2.9820 -0.2821 0.7182

Rotational constants (GHz): 0.953, 0.422, 0.363